Electron affinities of radicals (calculated, gas phase, 298.15 K, from a machine-learned potential, ±0.5 kcal/mol):

radical: anion; electron affinity (kcal/mol)
- CCNC(=O)[CH]OC: CCNC(=O)[CH-]OC; 25.3
- N#C[C]1CC(S)CO1: N#C[C-]1CC(S)CO1; 30.3
- O=C[C]1CCC(Br)C1: O=C[C-]1CCC(Br)C1; 43.6
- [O]CCCCCC(F)F: [O-]CCCCCC(F)F; 50.0
- CCN=C[CH]C(=O)OC: CCN=C[CH-]C(=O)OC; 52.1
- N#CC1CC([S])CO1: N#CC1CC([S-])CO1; 63.6
- CC[N]C(=O)COC: CC[N-]C(=O)COC; 64.2